Proton affinities of CS(=O)(=O)c1cccc(NCO)c1, computed (gas phase, 298.15 K, ±2 kJ/mol):

| ion formed | atom | proton affinity (kJ/mol) |
| --- | --- | --- |
| CS(=O)(=O)c1cccc([NH2+]CO)c1 | N | 871.9 |
| CS(=O)(=[OH+])c1cccc(NCO)c1 | O | 850.2 |